Calculated enthalpies of homolysis (gas phase, 298.15 K, from a machine-learned potential, ±0.6 kcal/mol)

CC1COC(Br)C1:

bond	radicals formed	enthalpy of homolysis (kcal/mol)
C-Br	CC1C[CH]OC1 + bromine atom ([Br])	69.4
C-C	methyl radical ([CH3]) + BrC1C[CH]CO1	88.3
C-H	CC1[CH]C(Br)OC1 + hydrogen atom ([H])	95.5
C-H	CC1[CH]OC(Br)C1 + hydrogen atom ([H])	95.7
C-H	C[C]1COC(Br)C1 + hydrogen atom ([H])	96.5
C-H	CC1CO[C](Br)C1 + hydrogen atom ([H])	96.8
C-H	[CH2]C1COC(Br)C1 + hydrogen atom ([H])	101.6

O=C(O)c1cc(Cl)cc(C=Cc2cnncn2)c1O:

bond	radicals formed	enthalpy of homolysis (kcal/mol)
O-H	[O]c1c(C=Cc2cnncn2)cc(Cl)cc1C(=O)O + hydrogen atom ([H])	90.5
C-Cl	O=C(O)c1c[c]cc(C=Cc2cnncn2)c1O + chlorine atom ([Cl])	96.8
C-H	O=C(O)c1cc(Cl)cc([C]=Cc2cnncn2)c1O + hydrogen atom ([H])	105.0
C-H	O=C(O)c1cc(Cl)cc(C=[C]c2cnncn2)c1O + hydrogen atom ([H])	107.6
C-H	O=C(O)c1cc(Cl)cc(C=Cc2[c]nncn2)c1O + hydrogen atom ([H])	107.7
C-H	O=C(O)c1cc(Cl)cc(C=Cc2cnn[c]n2)c1O + hydrogen atom ([H])	109.6
C-O	O=[C]c1cc(Cl)cc(C=Cc2cnncn2)c1O + hydroxyl radical ([OH])	111.9
C-C	O=[C]O + Oc1[c]cc(Cl)cc1C=Cc1cnncn1	112.8
C-C	[CH]=Cc1cc(Cl)cc(C(=O)O)c1O + [c]1cnncn1	113.0
O-H	[O]C(=O)c1cc(Cl)cc(C=Cc2cnncn2)c1O + hydrogen atom ([H])	114.0
C-H	O=C(O)c1cc(Cl)[c]c(C=Cc2cnncn2)c1O + hydrogen atom ([H])	114.0
C-H	O=C(O)c1[c]c(Cl)cc(C=Cc2cnncn2)c1O + hydrogen atom ([H])	115.6
C-O	O=C(O)c1[c]c(C=Cc2cnncn2)cc(Cl)c1 + hydroxyl radical ([OH])	118.1
C-C	O=C(O)c1cc(Cl)c[c]c1O + [CH]=Cc1cnncn1	120.8